## Isomers of C6H11NO2, computed (isolated molecules, 298.15 K, machine-learned potential, ±0.8 kJ/mol)

isomer	relative enthalpy (kJ/mol)
CC(=O)/C=C(/O)CCN	21
CC(=O)/C=C(\O)CCN	0